**Reaction enthalpies from bond strengths, computed (isolated molecules, 298.15 K, bond dissociation enthalpies in kJ/mol, from a machine-learned potential, ±2 kJ/mol)**

CCc1ccc(Br)cn1 + [H][H] → CC + Brc1cccnc1
Broken: C-C in CCc1ccc(Br)cn1 417.8, H-H in [H][H] 435.4
Formed: C-H in CC 422.8, C-H in Brc1cccnc1 452.5
ΔH = 853.2 - 875.3 = -22.1 kJ/mol